Tautomeric equilibria (calculated, isolated molecules, 298.15 K, machine-learned potential, ±1.9 kJ/mol)

tautomer A: tautomer B | ΔH (A to B) (kJ/mol) | ΔG (A to B) (kJ/mol)
- O=C(O)CCCC=[N+]([O-])O: O=C(O)CCCC[N+](=O)[O-] | -50.4 | -49.3
- O=[N+]([O-])CCCC=C(O)O: O=C(O)CCCC[N+](=O)[O-] | -105.6 | -105.6
- [O-][N+](O)=CCCC=C(O)O: O=C(O)CCCC[N+](=O)[O-] | -137.8 | -141.7
- OC(O)=CCCF: O=C(O)CCCF | -100.1 | -102.2
- O=S(=O)(O)OCCC=C(O)O: O=C(O)CCCOS(=O)(=O)O | -116.1 | -112.0